Reaction thermochemistry (calculated, isolated molecules, 298.15 K, ±0.7 kcal/mol)

| reaction | type | reaction enthalpy (kcal/mol) | Gibbs energy of reaction (kcal/mol) |
| --- | --- | --- | --- |
| CS(=O)C1CCC([Si](C)(C)C)C1 + chlorine, ClCl ⇌ CS(=O)C1CC([Si](C)(C)C)CC1Cl + hydrogen chloride, Cl | chlorination of a saturated carbon | -31.2 | -30.6 |
| CS(=O)C1CCC([Si](C)(C)C)C1 + chlorine, ClCl ⇌ CS(=O)C1CCC(Cl)([Si](C)(C)C)C1 + hydrogen chloride, Cl | chlorination of a saturated carbon | -33.9 | -33.0 |
| CSC1CCC(C(C)=O)C1 + methane, C ⇌ ethane, CC + CSC1CCC(C=O)C1 | exchange of groups with methane | 8.8 | 8.1 |
| CSC1CCC(C(C)=O)C1 + chlorine, ClCl ⇌ CC(=O)C1CCC(SCCl)C1 + hydrogen chloride, Cl | chlorination of a saturated carbon | -27.8 | -27.7 |
| CSC1CCC(C(C)=O)C1 + hydroxylamine, NO ⇌ CSC1CCC(C(C)=NO)C1 + water, O | oxime formation | -10.3 | -9.4 |
| CSC1CCC(C(C)=O)C1 + hydrogen peroxide, OO ⇌ CC(=O)C1CCC(S(C)=O)C1 + water, O | oxidation of the sulfur atom with hydrogen peroxide | -54.0 | -53.3 |
| CSC1CCC(C(F)F)C1 + methane, C ⇌ CSC1CCC(C)C1 + FCF | exchange of groups with methane | 10.1 | 7.8 |
| CSC1CCC(C(F)F)C1 + chlorine, ClCl ⇌ FC(F)C1CCC(SCCl)C1 + hydrogen chloride, Cl | chlorination of a saturated carbon | -27.0 | -26.3 |
| CSC1CCC(C(F)F)C1 + hydrogen peroxide, OO ⇌ CS(=O)C1CCC(C(F)F)C1 + water, O | oxidation of the sulfur atom with hydrogen peroxide | -53.8 | -51.9 |
| CSC1CCC(C(F)F)C1 + chlorine, ClCl ⇌ CSC1CCC(Cl)(C(F)F)C1 + hydrogen chloride, Cl | chlorination of a saturated carbon | -29.2 | -28.4 |